A molecule relaxed and distorted, calculated positions (Å). Atoms in the order of the SMILES, hydrogens last

**C[Si](C)(C)c1ccc(C=O)o1**

Relaxed:
{"atoms": ["C", "Si", "C", "C", "C", "C", "C", "C", "C", "O", "O", "H", "H", "H", "H", "H", "H", "H", "H", "H", "H", "H", "H"],
 "positions": [[-1.225, 1.524, -1.874], [0.075, 1.17, -0.588], [1.784, 1.182, -1.327], [-0.023, 2.38, 0.826], [-0.281, -0.547, 0.068], [-1.248, -1.476, -0.217], [-1.011, -2.606, 0.609], [0.092, -2.3, 1.351], [0.834, -3.029, 2.37], [0.537, -4.143, 2.742], [0.546, -1.055, 1.035], [-2.227, 1.505, -1.443], [-1.19, 0.796, -2.685], [-1.069, 2.513, -2.307], [2.037, 2.174, -1.702], [2.529, 0.906, -0.58], [1.861, 0.476, -2.155], [-1.016, 2.384, 1.276], [0.2, 3.391, 0.484], [0.696, 2.124, 1.603], [-2.039, -1.353, -0.938], [-1.563, -3.528, 0.666], [1.701, -2.489, 2.786]]}

20.5 kJ/mol higher:
{"atoms": ["C", "Si", "C", "C", "C", "C", "C", "C", "C", "O", "O", "H", "H", "H", "H", "H", "H", "H", "H", "H", "H", "H", "H"],
 "positions": [[-1.223, 1.465, -1.938], [0.075, 1.17, -0.588], [1.784, 1.182, -1.327], [-0.023, 2.38, 0.826], [-0.281, -0.547, 0.068], [-1.248, -1.476, -0.217], [-1.011, -2.606, 0.609], [0.092, -2.3, 1.351], [0.834, -3.029, 2.37], [0.537, -4.143, 2.742], [0.546, -1.055, 1.035], [-2.227, 1.505, -1.443], [-1.19, 0.796, -2.685], [-1.069, 2.513, -2.307], [2.037, 2.174, -1.702], [2.529, 0.906, -0.58], [1.861, 0.476, -2.155], [-1.016, 2.384, 1.276], [0.2, 3.391, 0.484], [0.696, 2.124, 1.603], [-2.039, -1.353, -0.938], [-1.563, -3.528, 0.666], [1.701, -2.489, 2.786]]}